Calculated enthalpies of homolysis of N#CCCCB(O)O (isolated molecules, 298.15 K, ±0.5 kcal/mol)

bond	radicals formed	enthalpy of homolysis (kcal/mol)
C-C	[C]#N + [CH2]CCB(O)O	121.0
C-C	[CH2]C#N + [CH2]CB(O)O	82.2
C-C	[CH2]CC#N + [CH2]B(O)O	86.3
C-B	[CH2]CCC#N + O[B]O	103.5
B-O	N#CCCC[B]O + hydroxyl radical, [OH]	149.5
C-H	N#C[CH]CCB(O)O + hydrogen atom, [H]	92.5
C-H	N#CC[CH]CB(O)O + hydrogen atom, [H]	99.0
C-H	N#CCC[CH]B(O)O + hydrogen atom, [H]	94.8
O-H	N#CCCCB([O])O + hydrogen atom, [H]	115.9